## Conformers, calculated (gas phase, atoms numbered as in the SMILES, hydrogens last, ±0.4 kJ/mol)

### O=C(Cc1cccs1)O/N=C\c1cccs1

{"conformer": "1", "shape": "O1-C2-C3-C4 -96°; C2-C3-C4-C5 87°; O1-C2-O9-N10 5°; C2-O9-N10-C11 -176°; N10-C11-C12-C13 -180°", "relative_energy_kj_per_mol": 0.00}
{"conformer": "2", "shape": "O1-C2-C3-C4 93°; C2-C3-C4-C5 -68°; O1-C2-O9-N10 -2°; C2-O9-N10-C11 -178°; N10-C11-C12-C13 -179°", "relative_energy_kj_per_mol": 0.42}
{"conformer": "3", "shape": "O1-C2-C3-C4 -151°; C2-C3-C4-C5 -111°; O1-C2-O9-N10 -5°; C2-O9-N10-C11 170°; N10-C11-C12-C13 -1°", "relative_energy_kj_per_mol": 1.63}
{"conformer": "4", "shape": "O1-C2-C3-C4 100°; C2-C3-C4-C5 -64°; O1-C2-O9-N10 176°; C2-O9-N10-C11 173°; N10-C11-C12-C13 -2°", "relative_energy_kj_per_mol": 5.28}
{"conformer": "5", "shape": "O1-C2-C3-C4 -99°; C2-C3-C4-C5 -110°; O1-C2-O9-N10 -177°; C2-O9-N10-C11 -176°; N10-C11-C12-C13 0°", "relative_energy_kj_per_mol": 5.74}

### O=C(Cc1ccncc1)O/N=C\C1CC1

{"conformer": "1", "shape": "O1-C2-C3-C4 -103°; C2-C3-C4-C5 -124°; O1-C2-O10-N11 -178°; C2-O10-N11-C12 -173°; N11-C12-C13-C14 144°", "relative_energy_kj_per_mol": 0.00}
{"conformer": "2", "shape": "O1-C2-C3-C4 126°; C2-C3-C4-C5 -61°; O1-C2-O10-N11 3°; C2-O10-N11-C12 -166°; N11-C12-C13-C14 36°", "relative_energy_kj_per_mol": 7.39}
{"conformer": "3", "shape": "O1-C2-C3-C4 108°; C2-C3-C4-C5 -64°; O1-C2-O10-N11 2°; C2-O10-N11-C12 -169°; N11-C12-C13-C14 -35°", "relative_energy_kj_per_mol": 8.66}

### O=C(Cc1ccncc1)O/N=C\c1cccs1

{"conformer": "1", "shape": "O1-C2-C3-C4 -144°; C2-C3-C4-C5 -113°; O1-C2-O10-N11 -9°; C2-O10-N11-C12 163°; N11-C12-C13-C14 -179°", "relative_energy_kj_per_mol": 0.00}
{"conformer": "2", "shape": "O1-C2-C3-C4 -177°; C2-C3-C4-C5 89°; O1-C2-O10-N11 -1°; C2-O10-N11-C12 178°; N11-C12-C13-C14 -1°", "relative_energy_kj_per_mol": 4.45}
{"conformer": "3", "shape": "O1-C2-C3-C4 -102°; C2-C3-C4-C5 -125°; O1-C2-O10-N11 -179°; C2-O10-N11-C12 -174°; N11-C12-C13-C14 -1°", "relative_energy_kj_per_mol": 6.50}
{"conformer": "4", "shape": "O1-C2-C3-C4 -99°; C2-C3-C4-C5 -120°; O1-C2-O10-N11 -180°; C2-O10-N11-C12 -176°; N11-C12-C13-C14 -1°", "relative_energy_kj_per_mol": 6.54}